## Effects of one substituent, computed (isolated molecules, 298.15 K, machine-learned potential, ±2 kJ/mol)

### Bond dissociation enthalpy

| substituent | molecule | product | bond dissociation enthalpy (kJ/mol) |
| --- | --- | --- | --- |
| H | CCCCC[N+](=O)[O-] | [CH2]C + [CH2]CC[N+](=O)[O-] | 373 |
| ethyl | CCCCCCC[N+](=O)[O-] | [CH2]CCC + [CH2]CC[N+](=O)[O-] | 374 |
| cyclopropyl | O=[N+]([O-])CCCCCC1CC1 | [CH2]CC[N+](=O)[O-] + [CH2]CC1CC1 | 375 |
| methyl | CCCCCC[N+](=O)[O-] | [CH2]CC + [CH2]CC[N+](=O)[O-] | 375 |
| carboxy | O=C(O)CCCCC[N+](=O)[O-] | [CH2]CC(=O)O + [CH2]CC[N+](=O)[O-] | 377 |
| trifluoromethyl | O=[N+]([O-])CCCCCC(F)(F)F | [CH2]CC[N+](=O)[O-] + [CH2]CC(F)(F)F | 378 |
| carbamoyl | NC(=O)CCCCC[N+](=O)[O-] | [CH2]CC(N)=O + [CH2]CC[N+](=O)[O-] | 379 |
| cyano | N#CCCCCC[N+](=O)[O-] | [CH2]CC#N + [CH2]CC[N+](=O)[O-] | 380 |

| substituent | molecule | product | bond dissociation enthalpy (kJ/mol) |
| --- | --- | --- | --- |
| acetyl | COC(=O)C(N)C(=O)OCC(C)=O | COC(=O)C(N)C(=O)O[CH]C(C)=O + [H] | 385 |
| methylthio | COC(=O)C(N)C(=O)OCSC | COC(=O)C(N)C(=O)O[CH]SC + [H] | 402 |
| dimethylamino | COC(=O)C(N)C(=O)OCN(C)C | COC(=O)C(N)C(=O)O[CH]N(C)C + [H] | 406 |
| mercapto | COC(=O)C(N)C(=O)OCS | COC(=O)C(N)C(=O)O[CH]S + [H] | 407 |
| methyl | CCOC(=O)C(N)C(=O)OC | C[CH]OC(=O)C(N)C(=O)OC + [H] | 412 |
| benzyl | COC(=O)C(N)C(=O)OCCc1ccccc1 | COC(=O)C(N)C(=O)O[CH]Cc1ccccc1 + [H] | 413 |
| hydroxymethyl | COC(=O)C(N)C(=O)OCCO | COC(=O)C(N)C(=O)O[CH]CO + [H] | 417 |
| bromo | COC(=O)C(N)C(=O)OCBr | COC(=O)C(N)C(=O)O[CH]Br + [H] | 425 |

### Deprotonation enthalpy

| substituent | molecule | product | deprotonation enthalpy (kJ/mol) |
| --- | --- | --- | --- |
| trifluoromethyl | NC(CO)C(=O)OCC(F)(F)F | [NH-]C(CO)C(=O)OCC(F)(F)F | 1546 |
| bromo | NC(CO)C(=O)OCBr | [NH-]C(CO)C(=O)OCBr | 1552 |
| chloro | NC(CO)C(=O)OCCl | [NH-]C(CO)C(=O)OCCl | 1555 |
| dimethylamino | CN(C)COC(=O)C(N)CO | CN(C)COC(=O)C([NH-])CO | 1562 |
| methoxycarbonyl | COC(=O)COC(=O)C(N)CO | COC(=O)COC(=O)C([NH-])CO | 1565 |
| vinyl | C=CCOC(=O)C(N)CO | C=CCOC(=O)C([NH-])CO | 1570 |
| isopropyl | CC(C)COC(=O)C(N)CO | CC(C)COC(=O)C([NH-])CO | 1575 |
| cyclopropyl | NC(CO)C(=O)OCC1CC1 | [NH-]C(CO)C(=O)OCC1CC1 | 1577 |